# Calculated bonds broken and formed (isolated molecules, 298.15 K, bond dissociation enthalpies in kJ/mol, ±3 kJ/mol)

O=C(Cc1ccccn1)C1CCCC2CCCC21 + [H][H] → CC(=O)C1CCCC2CCCC21 + c1ccncc1; broken C-C in O=C(Cc1ccccn1)C1CCCC2CCCC21 396.4, H-H in [H][H] 435.4; formed C-H in CC(=O)C1CCCC2CCCC21 401.9, C-H in c1ccncc1 448.8; ΔH 831.8 - 850.7 = -18.9 kJ/mol